**Computed effects of one substituent (isolated molecules, 298.15 K, from a machine-learned potential, ±0.5 kcal/mol)**

Bond dissociation enthalpy:

substituent,molecule,product,bond dissociation enthalpy (kcal/mol)
trifluoromethyl,FC(F)(F)N1CCOC(S)C1,FC(F)(F)N1[CH]COC(S)C1 + [H],96.6
H,SC1CNCCO1,SC1CN[CH]CO1 + [H],93.4
isopropyl,CC(C)N1CCOC(S)C1,CC(C)N1[CH]COC(S)C1 + [H],92.5
ethyl,CCN1CCOC(S)C1,CCN1[CH]COC(S)C1 + [H],93.6
methyl,CN1CCOC(S)C1,CN1[CH]COC(S)C1 + [H],93.6
formyl,O=CN1CCOC(S)C1,O=CN1[CH]COC(S)C1 + [H],94.8
amino,NN1CCOC(S)C1,NN1[CH]COC(S)C1 + [H],94.0
mercapto,SC1CN(S)CCO1,SC1CN(S)[CH]CO1 + [H],93.2
carbamoyl,NC(=O)N1CCOC(S)C1,NC(=O)N1[CH]COC(S)C1 + [H],93.6
methylthio,CSN1CCOC(S)C1,CSN1[CH]COC(S)C1 + [H],94.1
nitro,O=[N+]([O-])N1CCOC(S)C1,O=[N+]([O-])N1[CH]COC(S)C1 + [H],94.8
dimethylamino,CN(C)N1CCOC(S)C1,CN(C)N1[CH]COC(S)C1 + [H],94.3

Deprotonation enthalpy:

substituent,molecule,product,deprotonation enthalpy (kcal/mol)
tert-butyl,CC(C)NC(=O)NC(C)(C)C,CC(C)NC(=O)[N-]C(C)(C)C,358.8
mercapto,CC(C)NC(=O)NS,CC(C)NC(=O)[N-]S,350.7
cyclopropyl,CC(C)NC(=O)NC1CC1,CC(C)NC(=O)[N-]C1CC1,359.8
ethyl,CCNC(=O)NC(C)C,CC[N-]C(=O)NC(C)C,360.7
allyl,C=CCNC(=O)NC(C)C,C=CC[N-]C(=O)NC(C)C,358.2
methylsulfinyl,CC(C)NC(=O)NS(C)=O,CC(C)NC(=O)[N-]S(C)=O,338.7
cyanomethyl,CC(C)NC(=O)NCC#N,CC(C)NC(=O)[N-]CC#N,345.2
H,CC(C)NC(N)=O,CC(C)NC([NH-])=O,362.2
dihydroxyboryl,CC(C)NC(=O)NB(O)O,CC(C)NC(=O)[N-]B(O)O,353.8

Hydrolysis of the C(=O)-N bond with O:

substituent,molecule,product,reaction enthalpy (kcal/mol)
cyclopropyl,C=CCCNC(=O)C(N)C1CC1,C=CCCN + NC(C(=O)O)C1CC1,9.2
ethynyl,C#CC(N)C(=O)NCCC=C,C#CC(N)C(=O)O + C=CCCN,9.2
tert-butyl,C=CCCNC(=O)C(N)C(C)(C)C,C=CCCN + CC(C)(C)C(N)C(=O)O,7.9
chloro,C=CCCNC(=O)C(N)Cl,C=CCCN + NC(Cl)C(=O)O,9.1
methyl,C=CCCNC(=O)C(C)N,C=CCCN + CC(N)C(=O)O,8.5
H,C=CCCNC(=O)CN,C=CCCN + NCC(=O)O,7.9